Calculated reaction enthalpies from bond strengths (gas phase, 298.15 K, bond dissociation enthalpies in kcal/mol, from a machine-learned potential, ±0.4 kcal/mol):

BCC(F)(F)F + methane, C → BC + CC(F)(F)F; broken B-C in BCC(F)(F)F 107.5, C-H in methane, C 104.7; formed B-C in BC 105.3, C-H in CC(F)(F)F 106.1; ΔH 212.2 - 211.4 = 0.8 kcal/mol

BCC1CCC1 + methane, C → BC + methylcyclobutane, CC1CCC1; broken B-C in BCC1CCC1 101.7, C-H in methane, C 104.7; formed B-C in BC 105.3, C-H in methylcyclobutane, CC1CCC1 100.5; ΔH 206.4 - 205.8 = 0.6 kcal/mol

BCCC#N + chloromethane, CCl → BCC + N#CCCl; broken C-C in BCCC#N 74.1, C-Cl in chloromethane, CCl 83.6; formed C-C in BCC 80.1, C-Cl in N#CCCl 71.1; ΔH 157.7 - 151.2 = 6.5 kcal/mol

BCCN + hydrogen fluoride, F → BCF + methylamine, CN; broken C-C in BCCN 73.2, F-H in hydrogen fluoride, F 136.3; formed C-F in BCF 101.2, C-H in methylamine, CN 92.7; ΔH 209.5 - 193.9 = 15.6 kcal/mol